Conformers, computed (gas phase, atoms numbered as in the SMILES, hydrogens last, ±0.4 kJ/mol)

C=CO[C@@H](C=O)/C=C\c1ccc(C#N)cc1:

| conformer | shape | ΔE (kJ/mol) |
| --- | --- | --- |
| 1 | C1-C2-O3-C4 1°; C2-O3-C4-C5 70°; O3-C4-C5-O6 -154°; O3-C4-C7-C8 138°; C7-C8-C9-C10 40° | 0.0 |
| 2 | C1-C2-O3-C4 1°; C2-O3-C4-C5 162°; O3-C4-C5-O6 -167°; O3-C4-C7-C8 136°; C7-C8-C9-C10 44° | 0.2 |
| 3 | C1-C2-O3-C4 167°; C2-O3-C4-C5 168°; O3-C4-C5-O6 -169°; O3-C4-C7-C8 136°; C7-C8-C9-C10 42° | 8.1 |

C=CO[C@@H](C=O)/C=C/c1ccccc1:

| conformer | shape | ΔE (kJ/mol) |
| --- | --- | --- |
| 1 | C1-C2-O3-C4 0°; C2-O3-C4-C5 70°; O3-C4-C5-O6 -157°; O3-C4-C7-C8 -6°; C7-C8-C9-C10 13° | 0.0 |
| 2 | C1-C2-O3-C4 8°; C2-O3-C4-C5 158°; O3-C4-C5-O6 -164°; O3-C4-C7-C8 -5°; C7-C8-C9-C10 14° | 3.0 |
| 3 | C1-C2-O3-C4 1°; C2-O3-C4-C5 69°; O3-C4-C5-O6 -150°; O3-C4-C7-C8 136°; C7-C8-C9-C10 -9° | 3.5 |
| 4 | C1-C2-O3-C4 1°; C2-O3-C4-C5 69°; O3-C4-C5-O6 -148°; O3-C4-C7-C8 139°; C7-C8-C9-C10 -173° | 3.6 |
| 5 | C1-C2-O3-C4 1°; C2-O3-C4-C5 167°; O3-C4-C5-O6 -155°; O3-C4-C7-C8 158°; C7-C8-C9-C10 17° | 6.6 |

C=CO[C@@H](C=O)/C=C\c1ccccc1:

| conformer | shape | ΔE (kJ/mol) |
| --- | --- | --- |
| 1 | C1-C2-O3-C4 0°; C2-O3-C4-C5 163°; O3-C4-C5-O6 -165°; O3-C4-C7-C8 135°; C7-C8-C9-C10 -137° | 0.0 |
| 2 | C1-C2-O3-C4 1°; C2-O3-C4-C5 70°; O3-C4-C5-O6 -152°; O3-C4-C7-C8 137°; C7-C8-C9-C10 39° | 0.3 |
| 3 | C1-C2-O3-C4 169°; C2-O3-C4-C5 169°; O3-C4-C5-O6 -166°; O3-C4-C7-C8 134°; C7-C8-C9-C10 -139° | 7.7 |

C=CO[C@@H](Cl)/C=C/C(C)(C)C:

| conformer | shape | ΔE (kJ/mol) |
| --- | --- | --- |
| 1 | C1-C2-O3-C4 -7°; C2-O3-C4-Cl5 77°; O3-C4-C6-C7 127°; C6-C7-C8-C9 122° | 0.0 |
| 2 | C1-C2-O3-C4 -7°; C2-O3-C4-Cl5 77°; O3-C4-C6-C7 3°; C6-C7-C8-C9 -1° | 1.6 |
| 3 | C1-C2-O3-C4 178°; C2-O3-C4-Cl5 70°; O3-C4-C6-C7 127°; C6-C7-C8-C9 0° | 3.1 |
| 4 | C1-C2-O3-C4 171°; C2-O3-C4-Cl5 70°; O3-C4-C6-C7 -1°; C6-C7-C8-C9 119° | 4.4 |
| 5 | C1-C2-O3-C4 -6°; C2-O3-C4-Cl5 77°; O3-C4-C6-C7 -127°; C6-C7-C8-C9 123° | 5.6 |

C=CO[C@@H](Cl)/C=C\C(C)(C)C:

| conformer | shape | ΔE (kJ/mol) |
| --- | --- | --- |
| 1 | C1-C2-O3-C4 -6°; C2-O3-C4-Cl5 77°; O3-C4-C6-C7 152°; C6-C7-C8-C9 -12° | 0.0 |
| 2 | C1-C2-O3-C4 -7°; C2-O3-C4-Cl5 77°; O3-C4-C6-C7 132°; C6-C7-C8-C9 177° | 0.7 |
| 3 | C1-C2-O3-C4 180°; C2-O3-C4-Cl5 72°; O3-C4-C6-C7 152°; C6-C7-C8-C9 111° | 3.3 |

C=CO[C@@H](Cl)/C=C\C(F)(F)F:

| conformer | shape | ΔE (kJ/mol) |
| --- | --- | --- |
| 1 | C1-C2-O3-C4 -6°; C2-O3-C4-Cl5 78°; O3-C4-C6-C7 140°; C6-C7-C8-F9 140° | 0.0 |
| 2 | C1-C2-O3-C4 -171°; C2-O3-C4-Cl5 72°; O3-C4-C6-C7 139°; C6-C7-C8-F9 147° | 3.4 |
| 3 | C1-C2-O3-C4 4°; C2-O3-C4-Cl5 159°; O3-C4-C6-C7 137°; C6-C7-C8-F9 136° | 9.6 |
| 4 | C1-C2-O3-C4 -152°; C2-O3-C4-Cl5 -62°; O3-C4-C6-C7 134°; C6-C7-C8-F9 142° | 10.3 |
| 5 | C1-C2-O3-C4 -8°; C2-O3-C4-Cl5 77°; O3-C4-C6-C7 -14°; C6-C7-C8-F9 -52° | 12.8 |